Calculated bond lengths and angles (gas phase, atoms numbered as in the SMILES, hydrogens last)

CS(=O)(=O)CCCCO[N+](=O)[O-]:

{"bond": "C1-S2", "length_angstrom": 1.766}
{"bond": "S2=O3", "length_angstrom": 1.434}
{"bond": "S2=O4", "length_angstrom": 1.438}
{"bond": "S2-C5", "length_angstrom": 1.779}
{"bond": "C5-C6", "length_angstrom": 1.527}
{"bond": "C6-C7", "length_angstrom": 1.528}
{"bond": "C7-C8", "length_angstrom": 1.516}
{"bond": "C8-O9", "length_angstrom": 1.447}
{"bond": "O9-N10", "length_angstrom": 1.400}
{"bond": "N10=O11", "length_angstrom": 1.199}
{"bond": "N10-O12", "length_angstrom": 1.206}

{"angle": "C1-S2-O3", "value_degrees": 108.3}
{"angle": "C1-S2-O4", "value_degrees": 107.6}
{"angle": "C1-S2-C5", "value_degrees": 103.6}
{"angle": "O3-S2-O4", "value_degrees": 119.6}
{"angle": "O3-S2-C5", "value_degrees": 108.1}
{"angle": "O4-S2-C5", "value_degrees": 108.5}
{"angle": "S2-C5-C6", "value_degrees": 111.8}
{"angle": "C5-C6-C7", "value_degrees": 115.9}
{"angle": "C6-C7-C8", "value_degrees": 114.1}
{"angle": "C7-C8-O9", "value_degrees": 112.7}
{"angle": "C8-O9-N10", "value_degrees": 114.1}
{"angle": "O9-N10-O11", "value_degrees": 112.8}
{"angle": "O9-N10-O12", "value_degrees": 117.9}
{"angle": "O11-N10-O12", "value_degrees": 129.3}

O=C(OCc1ccco1)OCC(F)F:

{"bond": "O1=C2", "length_angstrom": 1.204}
{"bond": "C2-O3", "length_angstrom": 1.327}
{"bond": "O3-C4", "length_angstrom": 1.448}
{"bond": "C4-C5", "length_angstrom": 1.477}
{"bond": "C5:C6", "length_angstrom": 1.358}
{"bond": "C6:C7", "length_angstrom": 1.430}
{"bond": "C7:C8", "length_angstrom": 1.356}
{"bond": "C8:O9", "length_angstrom": 1.357}
{"bond": "C2-O10", "length_angstrom": 1.337}
{"bond": "O10-C11", "length_angstrom": 1.425}
{"bond": "C11-C12", "length_angstrom": 1.510}
{"bond": "C12-F13", "length_angstrom": 1.355}
{"bond": "C12-F14", "length_angstrom": 1.357}
{"bond": "O9:C5", "length_angstrom": 1.365}

{"angle": "O1-C2-O3", "value_degrees": 126.7}
{"angle": "O1-C2-O10", "value_degrees": 125.4}
{"angle": "O3-C2-O10", "value_degrees": 107.9}
{"angle": "C2-O3-C4", "value_degrees": 114.2}
{"angle": "O3-C4-C5", "value_degrees": 111.9}
{"angle": "C4-C5-C6", "value_degrees": 133.1}
{"angle": "C4-C5-O9", "value_degrees": 116.6}
{"angle": "C6-C5-O9", "value_degrees": 110.3}
{"angle": "C5-C6-C7", "value_degrees": 106.3}
{"angle": "C6-C7-C8", "value_degrees": 106.0}
{"angle": "C7-C8-O9", "value_degrees": 110.8}
{"angle": "C8-O9-C5", "value_degrees": 106.7}
{"angle": "C2-O10-C11", "value_degrees": 114.5}
{"angle": "O10-C11-C12", "value_degrees": 111.2}

CP(C)C(F)(F)c1ccccc1:

{"bond": "C1-P2", "length_angstrom": 1.833}
{"bond": "P2-C3", "length_angstrom": 1.835}
{"bond": "P2-C4", "length_angstrom": 1.876}
{"bond": "C4-F5", "length_angstrom": 1.372}
{"bond": "C4-F6", "length_angstrom": 1.369}
{"bond": "C4-C7", "length_angstrom": 1.500}
{"bond": "C7:C8", "length_angstrom": 1.392}
{"bond": "C8:C9", "length_angstrom": 1.391}
{"bond": "C9:C10", "length_angstrom": 1.390}
{"bond": "C10:C11", "length_angstrom": 1.391}
{"bond": "C11:C12", "length_angstrom": 1.389}
{"bond": "C12:C7", "length_angstrom": 1.394}

{"angle": "C1-P2-C3", "value_degrees": 100.1}
{"angle": "C1-P2-C4", "value_degrees": 98.2}
{"angle": "C3-P2-C4", "value_degrees": 97.8}
{"angle": "P2-C4-F5", "value_degrees": 106.9}
{"angle": "P2-C4-F6", "value_degrees": 112.0}
{"angle": "P2-C4-C7", "value_degrees": 112.5}
{"angle": "F5-C4-F6", "value_degrees": 105.6}
{"angle": "F5-C4-C7", "value_degrees": 109.9}
{"angle": "F6-C4-C7", "value_degrees": 109.8}
{"angle": "C4-C7-C8", "value_degrees": 120.8}
{"angle": "C4-C7-C12", "value_degrees": 119.0}
{"angle": "C8-C7-C12", "value_degrees": 120.1}
{"angle": "C7-C8-C9", "value_degrees": 119.8}
{"angle": "C8-C9-C10", "value_degrees": 120.2}

C#CC[C@H](CC)C(=O)O:

{"bond": "C1#C2", "length_angstrom": 1.205}
{"bond": "C2-C3", "length_angstrom": 1.460}
{"bond": "C3-C4", "length_angstrom": 1.531}
{"bond": "C4-C5", "length_angstrom": 1.536}
{"bond": "C5-C6", "length_angstrom": 1.523}
{"bond": "C4-C7", "length_angstrom": 1.508}
{"bond": "C7=O8", "length_angstrom": 1.204}
{"bond": "C7-O9", "length_angstrom": 1.350}

{"angle": "C1-C2-C3", "value_degrees": 179.1}
{"angle": "C2-C3-C4", "value_degrees": 112.1}
{"angle": "C3-C4-C5", "value_degrees": 113.6}
{"angle": "C3-C4-C7", "value_degrees": 109.1}
{"angle": "C5-C4-C7", "value_degrees": 110.1}
{"angle": "C4-C5-C6", "value_degrees": 113.8}
{"angle": "C4-C7-O8", "value_degrees": 125.9}
{"angle": "C4-C7-O9", "value_degrees": 111.7}
{"angle": "O8-C7-O9", "value_degrees": 122.3}

NCc1ccc2cc(N)oc2c1:

{"bond": "N1-C2", "length_angstrom": 1.466}
{"bond": "C2-C3", "length_angstrom": 1.508}
{"bond": "C3:C4", "length_angstrom": 1.402}
{"bond": "C4:C5", "length_angstrom": 1.390}
{"bond": "C5:C6", "length_angstrom": 1.395}
{"bond": "C6:C7", "length_angstrom": 1.442}
{"bond": "C7:C8", "length_angstrom": 1.356}
{"bond": "C8-N9", "length_angstrom": 1.378}
{"bond": "C8:O10", "length_angstrom": 1.363}
{"bond": "O10:C11", "length_angstrom": 1.373}
{"bond": "C11:C12", "length_angstrom": 1.379}
{"bond": "C12:C3", "length_angstrom": 1.396}
{"bond": "C11:C6", "length_angstrom": 1.397}

{"angle": "N1-C2-C3", "value_degrees": 115.0}
{"angle": "C2-C3-C4", "value_degrees": 120.2}
{"angle": "C2-C3-C12", "value_degrees": 120.1}
{"angle": "C4-C3-C12", "value_degrees": 119.6}
{"angle": "C3-C4-C5", "value_degrees": 122.3}
{"angle": "C4-C5-C6", "value_degrees": 118.5}
{"angle": "C5-C6-C7", "value_degrees": 136.0}
{"angle": "C5-C6-C11", "value_degrees": 118.2}
{"angle": "C7-C6-C11", "value_degrees": 105.8}
{"angle": "C6-C7-C8", "value_degrees": 105.4}
{"angle": "C7-C8-N9", "value_degrees": 133.3}
{"angle": "C7-C8-O10", "value_degrees": 112.8}
{"angle": "N9-C8-O10", "value_degrees": 113.9}
{"angle": "C8-O10-C11", "value_degrees": 105.9}

COC(=O)c1cncc2c1N[C@H](S(N)(=O)=O)O2:

{"bond": "C1-O2", "length_angstrom": 1.434}
{"bond": "O2-C3", "length_angstrom": 1.335}
{"bond": "C3=O4", "length_angstrom": 1.214}
{"bond": "C3-C5", "length_angstrom": 1.468}
{"bond": "C5:C6", "length_angstrom": 1.411}
{"bond": "C6:N7", "length_angstrom": 1.323}
{"bond": "N7:C8", "length_angstrom": 1.357}
{"bond": "C8:C9", "length_angstrom": 1.365}
{"bond": "C9:C10", "length_angstrom": 1.392}
{"bond": "C10-N11", "length_angstrom": 1.366}
{"bond": "N11-C12", "length_angstrom": 1.437}
{"bond": "C12-S13", "length_angstrom": 1.825}
{"bond": "S13-N14", "length_angstrom": 1.631}
{"bond": "S13=O15", "length_angstrom": 1.429}
{"bond": "S13=O16", "length_angstrom": 1.425}
{"bond": "C12-O17", "length_angstrom": 1.413}
{"bond": "C10:C5", "length_angstrom": 1.383}
{"bond": "O17-C9", "length_angstrom": 1.379}

{"angle": "C1-O2-C3", "value_degrees": 114.6}
{"angle": "O2-C3-O4", "value_degrees": 123.6}
{"angle": "O2-C3-C5", "value_degrees": 113.3}
{"angle": "O4-C3-C5", "value_degrees": 123.0}
{"angle": "C3-C5-C6", "value_degrees": 125.1}
{"angle": "C3-C5-C10", "value_degrees": 119.0}
{"angle": "C6-C5-C10", "value_degrees": 115.9}
{"angle": "C5-C6-N7", "value_degrees": 124.8}
{"angle": "C6-N7-C8", "value_degrees": 118.4}
{"angle": "N7-C8-C9", "value_degrees": 120.4}
{"angle": "C8-C9-C10", "value_degrees": 121.4}
{"angle": "C8-C9-O17", "value_degrees": 128.9}
{"angle": "C10-C9-O17", "value_degrees": 109.7}
{"angle": "C9-C10-N11", "value_degrees": 107.7}